Heats of reaction (computed, isolated molecules, 298.15 K, ±0.6 kcal/mol):

| reaction | type | reaction enthalpy (kcal/mol) |
| --- | --- | --- |
| NCCC=NCO + chlorine, ClCl → NCC(Cl)C=NCO + hydrogen chloride, Cl | chlorination of a saturated carbon | -28.9 |
| NCCC=NCO + hydrogen, [H][H] → NCCCNCO | hydrogenation of the C=N bond | -21.9 |
| NCCC=NCO + methane, C → CCC=NCO + methylamine, CN | exchange of groups with methane | 5.9 |
| NCCC=NCO → NCCC=NC=O + hydrogen, [H][H] | loss of hydrogen from the alcohol | 13.6 |
| CC(C)CCC(C)C + methane, C → isobutane, CC(C)C + CCC(C)C | exchange of groups with methane | 2.3 |
| CC(C)CCC(C)C + chlorine, ClCl → CC(C)CCC(C)CCl + hydrogen chloride, Cl | chlorination of a saturated carbon | -29.0 |
| CC(C)CCC(C)C + chlorine, ClCl → CC(C)CC(Cl)C(C)C + hydrogen chloride, Cl | chlorination of a saturated carbon | -32.1 |